Conformers, computed (isolated molecules, atoms numbered as in the SMILES, hydrogens last, machine-learned potential, ±0.4 kJ/mol)

CCNC(=O)[C@@H](N)O:

conformer: shape | relative energy (kJ/mol)
1: C1-C2-N3-C4 82°; C2-N3-C4-O5 3°; N3-C4-C6-N7 37°; C4-C6-N7-H16 -171°; C4-C6-O8-H18 15°; hydrogen bond O8-H···O5 2.00 Å | 0.0
2: C1-C2-N3-C4 -84°; C2-N3-C4-O5 -2°; N3-C4-C6-N7 34°; C4-C6-N7-H16 -170°; C4-C6-O8-H18 17°; hydrogen bond O8-H···O5 2.01 Å | 0.5
3: C1-C2-N3-C4 -160°; C2-N3-C4-O5 2°; N3-C4-C6-N7 37°; C4-C6-N7-H16 -170°; C4-C6-O8-H18 15°; hydrogen bond O8-H···O5 2.00 Å | 2.1
4: C1-C2-N3-C4 87°; C2-N3-C4-O5 2°; N3-C4-C6-N7 -139°; C4-C6-N7-H16 -29°; C4-C6-O8-H18 -93°; hydrogen bond N7-H···O5 2.24 Å | 8.7

CCNC(=O)[C@@H](N)OC(C)=O:

1: C1-C2-N3-C4 81°; C2-N3-C4-O5 -3°; N3-C4-C6-N7 157°; C4-C6-N7-H19 168°; C4-C6-O8-C9 88°; hydrogen bond N3-H···O11 2.12 Å | 0.0
2: C1-C2-N3-C4 161°; C2-N3-C4-O5 -5°; N3-C4-C6-N7 154°; C4-C6-N7-H19 169°; C4-C6-O8-C9 88°; hydrogen bond N3-H···O11 2.11 Å | 1.2
3: C1-C2-N3-C4 84°; C2-N3-C4-O5 -1°; N3-C4-C6-N7 173°; C4-C6-N7-H19 -119°; C4-C6-O8-C9 90°; hydrogen bond N3-H···O11 2.03 Å; hydrogen bond N7-H···O5 2.13 Å | 5.1
4: C1-C2-N3-C4 82°; C2-N3-C4-O5 2°; N3-C4-C6-N7 36°; C4-C6-N7-H19 69°; C4-C6-O8-C9 86° | 7.0
5: C1-C2-N3-C4 -151°; C2-N3-C4-O5 0°; N3-C4-C6-N7 35°; C4-C6-N7-H19 70°; C4-C6-O8-C9 87° | 9.1

CCNC(=O)[C@@H](N)Oc1ccccc1:

1: C1-C2-N3-C4 81°; C2-N3-C4-O5 1°; N3-C4-C6-N7 -135°; C4-C6-N7-H22 -51°; C4-C6-O8-C9 158° | 0.0
2: C1-C2-N3-C4 90°; C2-N3-C4-O5 -2°; N3-C4-C6-N7 -158°; C4-C6-N7-H22 -143°; C4-C6-O8-C9 -65°; hydrogen bond N7-H···O5 2.17 Å | 1.2
3: C1-C2-N3-C4 174°; C2-N3-C4-O5 -7°; N3-C4-C6-N7 -161°; C4-C6-N7-H22 -143°; C4-C6-O8-C9 -63°; hydrogen bond N7-H···O5 2.16 Å | 1.6
4: C1-C2-N3-C4 149°; C2-N3-C4-O5 -2°; N3-C4-C6-N7 -138°; C4-C6-N7-H22 -49°; C4-C6-O8-C9 156° | 1.7
5: C1-C2-N3-C4 85°; C2-N3-C4-O5 2°; N3-C4-C6-N7 27°; C4-C6-N7-H22 72°; C4-C6-O8-C9 95° | 3.5

CCNC(=O)[C@@H](N)[S@@](C)=O:

1: C1-C2-N3-C4 165°; C2-N3-C4-O5 -5°; N3-C4-C6-N7 -174°; C4-C6-N7-H18 -129°; C4-C6-S8-C9 -53°; hydrogen bond N3-H···O10 1.94 Å; hydrogen bond N7-H···O5 2.09 Å | 0.0
2: C1-C2-N3-C4 82°; C2-N3-C4-O5 -5°; N3-C4-C6-N7 170°; C4-C6-N7-H18 29°; C4-C6-S8-C9 -47°; hydrogen bond N3-H···O10 2.12 Å | 8.4
3: C1-C2-N3-C4 166°; C2-N3-C4-O5 -7°; N3-C4-C6-N7 169°; C4-C6-N7-H18 156°; C4-C6-S8-C9 -47°; hydrogen bond N3-H···O10 2.11 Å | 8.7
4: C1-C2-N3-C4 87°; C2-N3-C4-O5 1°; N3-C4-C6-N7 22°; C4-C6-N7-H18 67°; C4-C6-S8-C9 81° | 8.8